A distorted molecule: calculated positions (Å) and forces (eV/Å, ±0.009); atoms in the order of the SMILES, hydrogens last

[SiH3][C@H]1C=CCCC1:

Energy above the relaxed shape: 1.061 eV

19
positions, forces
Si 2.263 -0.222 -0.376 -1.023 -1.314 -2.509
C 0.669 0.774 -0.476 1.701 2.250 3.982
C -0.299 0.280 -1.345 0.745 -0.686 -6.550
C -1.396 -0.368 -1.091 -3.412 -1.833 0.567
C -1.846 -0.636 0.345 1.186 0.917 -1.740
C -0.756 -0.383 1.313 2.695 -0.676 0.728
C 0.024 0.909 0.958 0.856 -1.533 0.061
H 3.220 0.397 0.395 1.392 1.034 1.501
H 2.814 -0.193 -1.790 -0.175 -0.167 0.528
H 2.115 -1.667 0.017 -0.100 0.531 -0.014
H 1.015 1.808 -0.775 -0.273 -0.951 0.105
H 0.041 0.317 -2.481 -0.977 0.140 2.122
H -2.166 -0.741 -1.861 1.725 0.725 0.899
H -2.246 -1.594 0.409 -0.624 -1.784 0.200
H -2.628 0.037 0.502 -1.526 1.086 0.566
H -1.116 -0.312 2.347 0.059 -0.118 -0.249
H 0.045 -1.218 1.281 -1.443 0.927 0.135
H 0.804 1.054 1.725 -0.392 0.267 -0.270
H -0.696 1.686 0.985 -0.414 1.190 -0.063

Bond to hydrogen, length, relaxed length, force on H away from its neighbour:
Si1–H8 1.376 1.479 2.274
Si1–H9 1.518 1.477 -0.559
Si1–H10 1.505 1.477 -0.504
C2–H11 1.131 1.096 -0.981
C3–H12 1.186 1.085 -2.308
C4–H13 1.151 1.083 -1.990
C5–H14 1.040 1.091 1.895
C5–H15 1.044 1.096 1.929
C6–H16 1.097 1.089 -0.262
C6–H17 1.158 1.092 -1.671
C7–H18 1.104 1.091 -0.430
C7–H19 1.060 1.094 1.152